Bond dissociation enthalpies (calculated, isolated molecules, 298.15 K, from a machine-learned potential, ±0.6 kcal/mol)

COCC(=O)Nc1ccccc1

bond  radicals formed                              bond dissociation enthalpy (kcal/mol)
C-N   COCC([NH])=O + phenyl radical, [c]1ccccc1    113.9
C-H   COCC(=O)Nc1cc[c]cc1 + hydrogen atom, [H]     113.4
C-H   COCC(=O)Nc1[c]cccc1 + hydrogen atom, [H]     113.2
C-H   COCC(=O)Nc1c[c]ccc1 + hydrogen atom, [H]     112.6
N-H   COCC(=O)[N]c1ccccc1 + hydrogen atom, [H]     100.3
C-H   [CH2]OCC(=O)Nc1ccccc1 + hydrogen atom, [H]   97.3
C-H   CO[CH]C(=O)Nc1ccccc1 + hydrogen atom, [H]    89.0
C-N   COC[C]=O + [NH]c1ccccc1                      86.4
C-C   [CH2]OC + O=[C]Nc1ccccc1                     85.5
C-O   methyl radical, [CH3] + [O]CC(=O)Nc1ccccc1   83.8
C-O   methoxy radical, C[O] + [CH2]C(=O)Nc1ccccc1  83.1

COc1cccc(NC(=O)CBr)c1

bond  radicals formed                                 bond dissociation enthalpy (kcal/mol)
C-H   COc1cc[c]c(NC(=O)CBr)c1 + hydrogen atom, [H]    114.4
C-H   COc1[c]ccc(NC(=O)CBr)c1 + hydrogen atom, [H]    114.1
C-N   COc1c[c]ccc1 + [NH]C(=O)CBr                     113.0
C-H   COc1c[c]cc(NC(=O)CBr)c1 + hydrogen atom, [H]    113.0
C-H   COc1[c]c(NC(=O)CBr)ccc1 + hydrogen atom, [H]    112.9
C-O   methoxy radical, C[O] + O=C(CBr)Nc1c[c]ccc1     102.7
C-H   [CH2]Oc1cccc(NC(=O)CBr)c1 + hydrogen atom, [H]  98.1
N-H   COc1cccc([N]C(=O)CBr)c1 + hydrogen atom, [H]    96.9
C-H   COc1cccc(NC(=O)[CH]Br)c1 + hydrogen atom, [H]   93.9
C-C   COc1cccc(N[C]=O)c1 + [CH2]Br                    86.3
C-N   COc1cccc([NH])c1 + O=[C]CBr                     84.5
C-O   methyl radical, [CH3] + [O]c1cccc(NC(=O)CBr)c1  66.3
C-Br  [CH2]C(=O)Nc1cccc(OC)c1 + bromine atom, [Br]    65.8